Proton affinities (computed, isolated molecules, 298.15 K, machine-learned potential, ±0.6 kcal/mol)

**O=C(NCCO)C(CO)CCc1ccccc1**

ion formed: atom; proton affinity (kcal/mol)
OCCNC(=[OH+])C(CO)CCc1ccccc1: O; 228.7

**CC(=O)NC1CC(F)CCC1C(C)C**

CC(=[OH+])NC1CC(F)CCC1C(C)C: O; 216.7